Computed tautomers (isolated molecules, 298.15 K, ±0.3 to 0.7 kcal/mol):

| tautomer A | tautomer B | ΔH (A to B) (kcal/mol) | ΔG (A to B) (kcal/mol) |
| --- | --- | --- | --- |
| CN(C)C(O)=C(O)OCS(C)(=O)=O | CN(C)C(O)C(=O)OCS(C)(=O)=O | -22.2 | -22.2 |
| CN(C)C(=O)C(O)OCS(C)(=O)=O | CN(C)C(O)C(=O)OCS(C)(=O)=O | 4.3 | 4.7 |
| CC(=O)COC(O)=C(O)NC(C)=O | CC(=O)COC(=O)C(O)NC(C)=O | -18.9 | -19.7 |
| C=C(O)COC(O)=C(O)NC(=C)O | CC(=O)COC(=O)C(O)NC(C)=O | -58.7 | -60.2 |
| CC(O)=COC(O)C(=O)N=C(C)O | CC(=O)COC(=O)C(O)NC(C)=O | -24.9 | -25.1 |
| CC(=O)N=C(O)C(O)OC=C(C)O | CC(=O)COC(=O)C(O)NC(C)=O | -20.9 | -21.7 |
| CN(C=C(O)O)C(O)=CCN | CN(CC(=O)O)C(=O)CCN | -41.3 | -41.7 |
| CN(C=C(O)O)C(=O)CCN | CN(CC(=O)O)C(=O)CCN | -19.5 | -20.0 |
| CN(CC(=O)O)C(O)=CCN | CN(CC(=O)O)C(=O)CCN | -18.9 | -19.7 |
| Nc1cnc(O)[nH]1 | Nc1c[nH]c(O)n1 | -2.1 | -1.7 |
| Nc1c[nH]c(=O)[nH]1 | Nc1c[nH]c(O)n1 | 6.5 | 6.8 |
| N#CCNC(O)=CC(=O)O | N#CCNC(=O)CC(=O)O | -8.3 | -9.4 |
| N#CCNC(=O)C=C(O)O | N#CCNC(=O)CC(=O)O | -8.8 | -9.8 |
| N#CCN=C(O)C=C(O)O | N#CCNC(=O)CC(=O)O | -22.2 | -23.3 |
| N#CCN=C(O)CC(=O)O | N#CCNC(=O)CC(=O)O | -11.9 | -12.5 |
| CSCN(C)C(O)=CC(=O)O | CSCN(C)C(=O)CC(=O)O | -6.9 | -7.1 |
| CSCN(C)C(=O)C=C(O)O | CSCN(C)C(=O)CC(=O)O | -7.5 | -8.3 |
| C=C(O)OC=CC=NS(C)(=O)=O | CC(=O)OC=CC=NS(C)(=O)=O | -26.6 | -27.1 |
| C=CC=C(C(=O)C(=N)O)c1ccc(Cl)cc1 | C=CC=C(C(=O)C(N)=O)c1ccc(Cl)cc1 | -13.3 | -13.4 |
| C=C(O)OCOCC | CCOCOC(C)=O | -24.8 | -25.4 |
| C[N+](C)([O-])CC=C(O)O | C[N+](C)([O-])CCC(=O)O | -13.3 | -13.5 |
| C=CCN=C(O)NOC | C=CCNC(=O)NOC | -18.2 | -18.4 |
| C=CCNC(O)=NOC | C=CCNC(=O)NOC | -9.3 | -9.4 |
| N=C1CC(=O)OC1=O | NC1=CC(=O)OC1=O | -9.3 | -9.9 |
| N=C1C=C(O)OC1=O | NC1=CC(=O)OC1=O | -26.1 | -26.9 |